# Effects of one substituent (computed, gas phase, 298.15 K, machine-learned potential, ±0.6 kcal/mol)

## Addition of hydrogen cyanide to the carbonyl group with C#N

substituent	molecule	product	reaction enthalpy (kcal/mol)
methoxy	COCC(=O)CCl	COCC(O)(C#N)CCl	-14.1
2-thienyl	O=C(CCl)Cc1cccs1	N#CC(O)(CCl)Cc1cccs1	-13.2
nitro	O=C(CCl)C[N+](=O)[O-]	N#CC(O)(CCl)C[N+](=O)[O-]	-13.1
bromo	O=C(CCl)CBr	N#CC(O)(CCl)CBr	-12.6
methylthio	CSCC(=O)CCl	CSCC(O)(C#N)CCl	-12.6
ethyl	CCCC(=O)CCl	CCCC(O)(C#N)CCl	-12.3
trifluoromethyl	O=C(CCl)CC(F)(F)F	N#CC(O)(CCl)CC(F)(F)F	-11.5
tert-butyl	CC(C)(C)CC(=O)CCl	CC(C)(C)CC(O)(C#N)CCl	-10.6

## Proton affinity

substituent	molecule	product	proton affinity (kcal/mol)
cyano	COC(=O)c1cccc(C(=O)NCC#N)c1	COC(=O)c1cccc(C(=[OH+])NCC#N)c1	206.1
fluoro	COC(=O)c1cccc(C(=O)NCF)c1	COC(=O)c1cccc(C(=[OH+])NCF)c1	208.3
methylsulfonyl	COC(=O)c1cccc(C(=O)NCS(C)(=O)=O)c1	COC(=O)c1cccc(C(=[OH+])NCS(C)(=O)=O)c1	212.5
carboxy	COC(=O)c1cccc(C(=O)NCC(=O)O)c1	COC(=O)c1cccc(C(=[OH+])NCC(=O)O)c1	215.9
isopropyl	COC(=O)c1cccc(C(=O)NCC(C)C)c1	COC(=O)c1cccc(C(=[OH+])NCC(C)C)c1	218.9
tert-butyl	COC(=O)c1cccc(C(=O)NCC(C)(C)C)c1	COC(=O)c1cccc(C(=[OH+])NCC(C)(C)C)c1	219.4
methoxycarbonyl	COC(=O)CNC(=O)c1cccc(C(=O)OC)c1	COC(=O)CNC(=[OH+])c1cccc(C(=O)OC)c1	220.0
acetamido	COC(=O)c1cccc(C(=O)NCNC(C)=O)c1	COC(=O)c1cccc(C(=[OH+])NCNC(C)=O)c1	225.5